**Torsional profiles of O=C1C[C@@H](CO)CO1 (calculated, isolated molecules, the rest relaxed at each angle, atoms numbered as in the SMILES, hydrogens last, machine-learned potential, ±0.004 eV)**

C3-C4-C5-O6 angle (degrees): energy (eV)
0: 0.194
60: 0.001
120: 0.198
180: 0.000
240: 0.176
300: 0.026